Reaction enthalpies from bond strengths, computed (isolated molecules, 298.15 K, bond dissociation enthalpies in kJ/mol, machine-learned potential, ±2 kJ/mol)

CC(=O)C=CC(F)F + F -> FF + CC(=O)C=CCF: ΔH 491 kJ/mol
  broken: F-C in CC(=O)C=CC(F)F 420, F-H in F 570
  formed: F-F in FF 160, C-H in CC(=O)C=CCF 339

O=[N+]([O-])C=CC1CCC1 + CCl -> C + O=[N+]([O-])C=CC1CCC1Cl: ΔH -30 kJ/mol
  broken: H-C in O=[N+]([O-])C=CC1CCC1 422, C-Cl in CCl 350
  formed: H-C in C 438, C-Cl in O=[N+]([O-])C=CC1CCC1Cl 364